# Computed conformers (isolated molecules, atoms numbered as in the SMILES, hydrogens last, ±0.1 kcal/mol)

## CC(=O)[C@H]1C[C@@H](C)C[C@H](C=O)S1

conformer	shape	ΔE (kcal/mol)
1	C1-C2-C4-C5 169°; C8-C9-C10-O11 -9°; C2 on C4 equatorial; C7 on C6 equatorial; C10 on C9 axial	0.00
2	C1-C2-C4-C5 -85°; C8-C9-C10-O11 -1°; C2 on C4 equatorial; C7 on C6 equatorial; C10 on C9 axial	0.69
3	C1-C2-C4-C5 -52°; C8-C9-C10-O11 -2°; C2 on C4 equatorial; C7 on C6 equatorial; C10 on C9 axial	0.92
4	C1-C2-C4-C5 -178°; C8-C9-C10-O11 -119°; C2 on C4 equatorial; C7 on C6 equatorial; C10 on C9 axial	1.56
5	C1-C2-C4-C5 -91°; C8-C9-C10-O11 -120°; C2 on C4 equatorial; C7 on C6 equatorial; C10 on C9 axial	3.10

## CC(=O)[C@H]1C[C@@H](C)C[C@@H](C=O)S1

conformer	shape	ΔE (kcal/mol)
1	C1-C2-C4-C5 -179°; C8-C9-C10-O11 -5°; C2 on C4 equatorial; C7 on C6 equatorial; C10 on C9 equatorial	0.00
2	C1-C2-C4-C5 -178°; C8-C9-C10-O11 -111°; C2 on C4 equatorial; C7 on C6 equatorial; C10 on C9 equatorial	0.28
3	C1-C2-C4-C5 -87°; C8-C9-C10-O11 -3°; C2 on C4 equatorial; C7 on C6 equatorial; C10 on C9 equatorial	0.35
4	C1-C2-C4-C5 -180°; C8-C9-C10-O11 124°; C2 on C4 equatorial; C7 on C6 equatorial; C10 on C9 equatorial	0.44
5	C1-C2-C4-C5 -57°; C8-C9-C10-O11 -107°; C2 on C4 equatorial; C7 on C6 equatorial; C10 on C9 equatorial	1.42

## O=C(N[C@H]1CCC[C@H]2CC[C@H]21)c1ccc2onnc2c1

conformer	shape	ΔE (kcal/mol)
1	O1-C2-N3-C4 2°; C2-N3-C4-C5 79°; O1-C2-C12-C13 -23°	0.00
2	O1-C2-N3-C4 2°; C2-N3-C4-C5 83°; O1-C2-C12-C13 24°	0.18
3	O1-C2-N3-C4 4°; C2-N3-C4-C5 78°; O1-C2-C12-C13 157°	0.42
4	O1-C2-N3-C4 2°; C2-N3-C4-C5 -55°; O1-C2-C12-C13 -25°; N3 on C4 equatorial; C9 on C8 axial; C10 on C11 axial	2.86
5	O1-C2-N3-C4 -5°; C2-N3-C4-C5 157°; O1-C2-C12-C13 -157°	3.54

## O=C(N[C@H]1CCC[C@H]2CC[C@@H]21)c1ccc2onnc2c1

conformer	shape	ΔE (kcal/mol)
1	O1-C2-N3-C4 -5°; C2-N3-C4-C5 161°; O1-C2-C12-C13 21°; N3 on C4 equatorial; C9 on C8 equatorial; C10 on C11 equatorial	0.00
2	O1-C2-N3-C4 -2°; C2-N3-C4-C5 86°; O1-C2-C12-C13 -156°; N3 on C4 equatorial; C9 on C8 equatorial; C10 on C11 equatorial	0.58
3	O1-C2-N3-C4 3°; C2-N3-C4-C5 -65°; O1-C2-C12-C13 -22°; N3 on C4 equatorial; C9 on C8 equatorial; C10 on C11 equatorial	1.66
4	O1-C2-N3-C4 145°; C2-N3-C4-C5 175°; O1-C2-C12-C13 -39°; N3 on C4 equatorial; C9 on C8 equatorial; C10 on C11 equatorial	3.51
5	O1-C2-N3-C4 144°; C2-N3-C4-C5 173°; O1-C2-C12-C13 136°; N3 on C4 equatorial; C9 on C8 equatorial; C10 on C11 equatorial	3.82

## O=C(N[C@H]1CCC[C@@H]2CC[C@H]21)c1ccc2onnc2c1

conformer	shape	ΔE (kcal/mol)
1	O1-C2-N3-C4 -3°; C2-N3-C4-C5 159°; O1-C2-C12-C13 22°; N3 on C4 axial; C9 on C8 equatorial; C10 on C11 equatorial	0.00
2	O1-C2-N3-C4 -2°; C2-N3-C4-C5 81°; O1-C2-C12-C13 25°; N3 on C4 axial; C9 on C8 equatorial; C10 on C11 equatorial	0.10
3	O1-C2-N3-C4 -4°; C2-N3-C4-C5 159°; O1-C2-C12-C13 -157°; N3 on C4 axial; C9 on C8 equatorial; C10 on C11 equatorial	0.42
4	O1-C2-N3-C4 -6°; C2-N3-C4-C5 160°; O1-C2-C12-C13 -157°; N3 on C4 axial; C9 on C8 equatorial; C10 on C11 equatorial	0.44
5	O1-C2-N3-C4 2°; C2-N3-C4-C5 157°; O1-C2-C12-C13 160°; N3 on C4 axial; C9 on C8 equatorial; C10 on C11 equatorial	0.50

## O=C(N[C@H]1CCC[C@@H]2CC[C@@H]21)c1ccc2onnc2c1

conformer	shape	ΔE (kcal/mol)
1	O1-C2-N3-C4 2°; C2-N3-C4-C5 85°; O1-C2-C12-C13 23°	0.00
2	O1-C2-N3-C4 1°; C2-N3-C4-C5 91°; O1-C2-C12-C13 -155°	0.54
3	O1-C2-N3-C4 -2°; C2-N3-C4-C5 80°; O1-C2-C12-C13 23°	0.81
4	O1-C2-N3-C4 -3°; C2-N3-C4-C5 80°; O1-C2-C12-C13 -156°	1.28
5	O1-C2-N3-C4 -3°; C2-N3-C4-C5 159°; O1-C2-C12-C13 -159°	1.42